# Vibrations, computed (isolated molecules, harmonic)

## CNC(=O)c1c(COCC(=O)OC)cc([P@](C)CO)nc1B(O)O, C13H20BN2O7P

Frequencies (harmonic, cm-1): 17, 28, 30, 36, 54, 65, 69, 74, 77, 92, 98, 116, 130, 143, 153, 160, 172, 178, 194, 198, 201, 208, 222, 242, 255, 272, 283, 304, 316, 324, 349, 356, 383, 430, 449, 478, 516, 552, 564, 583, 602, 621, 649, 673, 699, 711, 725, 740, 771, 807, 828, 832, 843, 874, 902, 912, 922, 959, 969, 1006, 1018, 1029, 1043, 1048, 1056, 1065, 1127, 1148, 1160, 1180, 1186, 1194, 1195, 1198, 1216, 1220, 1241, 1250, 1260, 1271, 1283, 1310, 1325, 1350, 1384, 1401, 1404, 1442, 1446, 1454, 1460, 1468, 1478, 1485, 1494, 1496, 1498, 1504, 1508, 1516, 1524, 1583, 1589, 1613, 1685, 1807, 3003, 3007, 3007, 3036, 3050, 3054, 3069, 3071, 3072, 3118, 3132, 3136, 3156, 3169, 3179, 3189, 3566, 3594, 3851, 3852
Zero-point energy: 216.3 kcal/mol
Entropy at 298.15 K (vibrations below 60 cm^-1 counted as 60): 748.9 J/(mol K)
Rotational constants (GHz): 0.306, 0.116, 0.094

## CC(C)(C)[C@H]1CCN(CN)C1, C9H20N2

Frequencies (harmonic, cm-1): 46, 75, 121, 151, 208, 221, 248, 259, 268, 298, 306, 323, 354, 385, 407, 442, 463, 497, 597, 657, 739, 839, 860, 892, 915, 938, 948, 950, 960, 975, 1002, 1024, 1031, 1038, 1092, 1115, 1125, 1172, 1183, 1192, 1238, 1249, 1260, 1265, 1288, 1297, 1322, 1335, 1348, 1374, 1385, 1399, 1402, 1406, 1426, 1432, 1483, 1487, 1490, 1498, 1504, 1507, 1514, 1519, 1522, 1530, 1668, 2912, 2918, 2943, 3023, 3026, 3032, 3036, 3068, 3076, 3085, 3088, 3095, 3100, 3104, 3106, 3110, 3115, 3121, 3509, 3597
Zero-point energy: 180.9 kcal/mol
Entropy at 298.15 K (vibrations below 60 cm^-1 counted as 60): 450.4 J/(mol K)
Rotational constants (GHz): 1.903, 0.675, 0.583

## C1C[C@H]2SC[C@@H]2CO1, C6H10OS

Frequencies (harmonic, cm-1): 175, 198, 296, 327, 337, 407, 473, 508, 592, 674, 770, 827, 862, 898, 962, 986, 996, 1023, 1098, 1103, 1133, 1141, 1177, 1194, 1213, 1240, 1267, 1307, 1322, 1336, 1357, 1393, 1399, 1419, 1491, 1493, 1501, 1510, 2987, 2992, 3013, 3051, 3054, 3070, 3107, 3112, 3116, 3149
Zero-point energy: 97.3 kcal/mol
Entropy at 298.15 K (vibrations below 60 cm^-1 counted as 60): 344.6 J/(mol K)
Rotational constants (GHz): 3.504, 1.385, 1.057